Tautomers, calculated (gas phase, 298.15 K, from a machine-learned potential, ±0.5 kcal/mol)

tautomer A	tautomer B	ΔH (A to B) (kcal/mol)	ΔG (A to B) (kcal/mol)
CC(=O)OC1CC(O)OC1=O	C=C(O)OC1=C(O)OC(O)C1	53.6	52.9
CC(=O)OC1CC(O)OC1=O	C=C(O)OC1CC(O)OC1=O	25.3	25.6
CC(=O)OC1CC(O)OC1=O	CC(=O)OC1=C(O)OC(O)C1	25.1	24.3
C=CCC(=O)N(C)CF	C=CC=C(O)N(C)CF	17.9	18.4
COCNC(=O)C(N)C(N)=O	COCNC(O)=C(N)C(=N)O	35.1	35.5
COCNC(=O)C(N)C(N)=O	COCNC(O)C(=N)C(N)=O	24.7	25.1
COCNC(=O)C(N)C(N)=O	COCN=C(O)C(N)C(N)=O	13.5	13.6
COCNC(=O)C(N)C(N)=O	COCNC(=O)C(N)C(=N)O	13.7	13.8
O=CCNC(=O)OCc1ccccc1	O=C(NC=CO)OCc1ccccc1	5.5	5.8
O=CCNC(=O)OCc1ccccc1	O=CCN=C(O)OCc1ccccc1	20.2	19.4
O=CCNC(=O)OCc1ccccc1	OC=CN=C(O)OCc1ccccc1	21.1	21.8